Computed deprotonation enthalpies (gas phase, 298.15 K, machine-learned potential, ±0.6 kcal/mol)

**CS(=O)(=O)c1cc2cccc(C=O)c2[nH]1**

| ion formed | atom | deprotonation enthalpy (kcal/mol) |
| --- | --- | --- |
| CS(=O)(=O)c1cc2cccc(C=O)c2[n-]1 | N | 329.6 |
| [CH2-]S(=O)(=O)c1cc2cccc(C=O)c2[nH]1 | C | 355.9 |

**CS(=O)(=O)c1cc2cccc(Cl)c2[nH]1**

| ion formed | atom | deprotonation enthalpy (kcal/mol) |
| --- | --- | --- |
| CS(=O)(=O)c1cc2cccc(Cl)c2[n-]1 | N | 329.7 |
| [CH2-]S(=O)(=O)c1cc2cccc(Cl)c2[nH]1 | C | 355.1 |

**CS(=O)(=O)c1cc2cccc(F)c2[nH]1**

| ion formed | atom | deprotonation enthalpy (kcal/mol) |
| --- | --- | --- |
| CS(=O)(=O)c1cc2cccc(F)c2[n-]1 | N | 330.0 |
| [CH2-]S(=O)(=O)c1cc2cccc(F)c2[nH]1 | C | 355.4 |

**CS(=O)(=O)c1cc2cccc(N)c2[nH]1**

| ion formed | atom | deprotonation enthalpy (kcal/mol) |
| --- | --- | --- |
| CS(=O)(=O)c1cc2cccc(N)c2[n-]1 | N | 330.8 |
| CS(=O)(=O)c1cc2cccc([NH-])c2[nH]1 | N | 351.0 |
| [CH2-]S(=O)(=O)c1cc2cccc(N)c2[nH]1 | C | 358.6 |

**CS(=O)(=O)c1cc2cccc(O)c2[nH]1**

| ion formed | atom | deprotonation enthalpy (kcal/mol) |
| --- | --- | --- |
| CS(=O)(=O)c1cc2cccc(O)c2[n-]1 | N | 327.4 |
| CS(=O)(=O)c1cc2cccc([O-])c2[nH]1 | O | 335.0 |
| [CH2-]S(=O)(=O)c1cc2cccc(O)c2[nH]1 | C | 358.3 |

**CS(=O)(=O)c1cc2cccc([N+](=O)[O-])c2[nH]1**

| ion formed | atom | deprotonation enthalpy (kcal/mol) |
| --- | --- | --- |
| CS(=O)(=O)c1cc2cccc([N+](=O)[O-])c2[n-]1 | N | 328.3 |
| [CH2-]S(=O)(=O)c1cc2cccc([N+](=O)[O-])c2[nH]1 | C | 351.6 |

**CS(=O)(=O)c1cccc2cc(C#N)[nH]c12**

| ion formed | atom | deprotonation enthalpy (kcal/mol) |
| --- | --- | --- |
| CS(=O)(=O)c1cccc2cc(C#N)[n-]c12 | N | 324.9 |
| [CH2-]S(=O)(=O)c1cccc2cc(C#N)[nH]c12 | C | 352.4 |

**CS(=O)(=O)c1cccc2cc(C(=O)O)[nH]c12**

| ion formed | atom | deprotonation enthalpy (kcal/mol) |
| --- | --- | --- |
| CS(=O)(=O)c1cccc2cc(C(=O)O)[n-]c12 | N | 325.6 |
| CS(=O)(=O)c1cccc2cc(C(=O)[O-])[nH]c12 | O | 329.2 |
| [CH2-]S(=O)(=O)c1cccc2cc(C(=O)O)[nH]c12 | C | 357.0 |